Calculated bonds broken and formed (isolated molecules, 298.15 K, bond dissociation enthalpies in kcal/mol, machine-learned potential, ±0.5 kcal/mol)

[SiH3]C1=NOCC1 + chlorine, ClCl → [SiH3]C1=NOCC1Cl + hydrogen chloride, Cl
Broken: C-H in [SiH3]C1=NOCC1 83.4, Cl-Cl in chlorine, ClCl 57.8
Formed: C-Cl in [SiH3]C1=NOCC1Cl 66.6, H-Cl in hydrogen chloride, Cl 103.0
ΔH = 141.2 - 169.6 = -28.4 kcal/mol